Tautomeric equilibria (computed, isolated molecules, 298.15 K, ±0.015 eV):

{"tautomer_a": "ON=C([SiH3])Cc1ccco1", "tautomer_b": "O=NC([SiH3])Cc1ccco1", "delta_h_a_to_b_ev": 0.659, "delta_g_a_to_b_ev": 0.651}
{"tautomer_a": "NCN=C(O)OCS", "tautomer_b": "NCNC(=O)OCS", "delta_h_a_to_b_ev": -0.748, "delta_g_a_to_b_ev": -0.796}
{"tautomer_a": "C1CCc2n[nH]nc2C1", "tautomer_b": "C1CCc2[nH]nnc2C1", "delta_h_a_to_b_ev": 0.171, "delta_g_a_to_b_ev": 0.152}
{"tautomer_a": "C=Cc1c[nH]nn1", "tautomer_b": "C=Cc1cn[nH]n1", "delta_h_a_to_b_ev": -0.153, "delta_g_a_to_b_ev": -0.157}
{"tautomer_a": "C=Cc1cnn[nH]1", "tautomer_b": "C=Cc1cn[nH]n1", "delta_h_a_to_b_ev": -0.172, "delta_g_a_to_b_ev": -0.164}
{"tautomer_a": "CC=C1C=NN=N1", "tautomer_b": "C=Cc1cn[nH]n1", "delta_h_a_to_b_ev": -0.899, "delta_g_a_to_b_ev": -0.888}